Calculated effects of one substituent (isolated molecules, 298.15 K, ±0.6 kcal/mol)

Bond dissociation enthalpy:

substituent	molecule	product	bond dissociation enthalpy (kcal/mol)
chloromethyl	O=CCC(CCl)COc1ccccc1	[CH2]C=O + ClC[CH]COc1ccccc1	82.9
acetoxy	CC(=O)OC(CC=O)COc1ccccc1	CC(=O)O[CH]COc1ccccc1 + [CH2]C=O	83.1
2-hydroxyethyl	O=CCC(CCO)COc1ccccc1	[CH2]C=O + OCC[CH]COc1ccccc1	84.1
H	O=CCCCOc1ccccc1	[CH2]C=O + [CH2]COc1ccccc1	84.6
methylsulfonyl	CS(=O)(=O)C(CC=O)COc1ccccc1	CS(=O)(=O)[CH]COc1ccccc1 + [CH2]C=O	86.4

substituent	molecule	product	bond dissociation enthalpy (kcal/mol)
formyl	COC(=O)CC(Cl)C=O	COC(=O)C[CH]C=O + [Cl]	73.9
carboxy	COC(=O)CC(Cl)C(=O)O	COC(=O)C[CH]C(=O)O + [Cl]	74.2
silyl	COC(=O)CC([SiH3])Cl	COC(=O)C[CH][SiH3] + [Cl]	79.0
methyl	COC(=O)CC(C)Cl	C[CH]CC(=O)OC + [Cl]	85.0
cyclobutyl	COC(=O)CC(Cl)C1CCC1	COC(=O)C[CH]C1CCC1 + [Cl]	85.4

Proton affinity:

substituent	molecule	product	proton affinity (kcal/mol)
nitro	CN(C[N+](=O)[O-])C(=O)CC(F)(F)F	CN(C[N+](=O)[O-])C(=[OH+])CC(F)(F)F	197.9
chloro	CN(CCl)C(=O)CC(F)(F)F	CN(CCl)C(=[OH+])CC(F)(F)F	203.1
vinyl	C=CCN(C)C(=O)CC(F)(F)F	C=CCN(C)C(=[OH+])CC(F)(F)F	211.9
ethyl	CCCN(C)C(=O)CC(F)(F)F	CCCN(C)C(=[OH+])CC(F)(F)F	214.1
acetoxy	CC(=O)OCN(C)C(=O)CC(F)(F)F	CC(=O)OCN(C)C(=[OH+])CC(F)(F)F	215.3